Bonds broken and formed, computed (gas phase, 298.15 K, bond dissociation enthalpies in kJ/mol, ±3 kJ/mol):

O=[N+]([O-])c1ccc(CC(Cl)[N+](=O)[O-])cc1 + ClCl → O=[N+]([O-])C(Cl)CCl + O=[N+]([O-])c1ccc(Cl)cc1; broken C-C in O=[N+]([O-])c1ccc(CC(Cl)[N+](=O)[O-])cc1 435.7, Cl-Cl in ClCl 242.0; formed C-Cl in O=[N+]([O-])C(Cl)CCl 345.9, C-Cl in O=[N+]([O-])c1ccc(Cl)cc1 404.5; ΔH 677.7 - 750.4 = -72.7 kJ/mol